**Reaction enthalpies from bond strengths (calculated, isolated molecules, 298.15 K, bond dissociation enthalpies in kJ/mol, from a machine-learned potential, ±2 kJ/mol)**

O=C(Nc1ccco1)NC1CC1 + C (methane) → CC1CC1 (methylcyclopropane) + NC(=O)Nc1ccco1
Broken: C-N in O=C(Nc1ccco1)NC1CC1 414, C-H in C (methane) 438
Formed: C-C in CC1CC1 (methylcyclopropane) 412, N-H in NC(=O)Nc1ccco1 444
ΔH = 852 - 856 = -4 kJ/mol